Computed geometry (isolated molecules, Å, at the energy minimum)

**C[C@@H]1CN(c2ccccc2)CCO1, C11H15NO**

28
C[C@@H]1CN(c2ccccc2)CCO1 C11H15NO
H -1.67 3.63 0.19
H 0.41 2.58 1.07
C 0.44 0.54 2.61
H -1.70 0.58 0.18
C 0.32 -0.56 1.57
H 1.04 -3.37 -3.76
H 0.36 0.12 3.62
H 2.62 -3.31 -1.85
C -0.56 2.08 1.19
N 0.35 0.04 0.24
C -0.70 1.03 0.11
C 1.77 -2.65 -1.87
H -1.26 -0.27 -1.93
H -0.90 -1.82 -3.78
C 0.88 -2.68 -2.95
H -0.61 -1.11 1.73
H 1.41 1.03 2.51
C 0.49 -0.88 -0.82
H 1.15 -1.25 1.69
C -1.68 3.10 1.14
C 1.58 -1.76 -0.83
H -1.58 3.81 1.95
O -0.60 1.48 2.48
H -0.61 1.51 -0.86
C -0.40 -0.92 -1.90
H -2.65 2.60 1.25
C -0.20 -1.81 -2.95
H 2.30 -1.72 -0.02

Rotational constants (GHz): 1.996, 0.448, 0.380

**OCc1cccc(CCS)c1, C9H12OS**

23
OCc1cccc(CCS)c1 C9H12OS
H 0.22 2.45 2.79
H -1.94 -0.27 -1.91
S -1.55 -0.80 -3.08
H 1.81 -1.45 -1.57
H -2.20 -1.46 2.07
C 0.23 -0.68 -2.78
C 0.19 -0.92 -0.28
C -1.38 -0.99 1.56
C 0.72 -1.48 -1.57
H -1.30 -2.44 -0.02
O 1.08 3.05 1.00
C -0.87 -1.54 0.39
H 1.56 0.73 -0.25
H 1.83 1.84 2.41
H 0.69 -1.06 -3.70
C 0.23 0.80 1.43
C 0.73 0.24 0.26
H 0.41 -2.52 -1.69
H -1.23 0.62 2.98
C -0.83 0.18 2.08
H 0.51 0.37 -2.69
H 0.24 3.24 0.57
C 0.85 2.06 1.99

Rotational constants (GHz): 1.465, 0.550, 0.472

**C[Si](C)(C)C[C@@H](CC=O)C(N)=O, C8H17NO2Si**

29
C[Si](C)(C)C[C@@H](CC=O)C(N)=O C8H17NO2Si
C -0.12 -0.10 -1.88
H 2.14 1.11 -0.72
C -1.84 -2.74 -1.77
H 1.21 2.59 -0.57
H 0.94 2.69 3.04
C -2.01 -1.45 -1.02
H -0.00 -1.52 -0.28
C 1.54 -0.37 2.09
H -2.58 -1.69 -0.12
H 1.90 -1.11 1.37
H 0.90 -1.81 -2.35
H -1.52 1.12 0.02
H 2.59 2.30 0.50
C 1.74 1.83 -0.00
H -2.78 -3.23 -2.08
H -0.58 1.82 3.27
O -0.78 -3.26 -2.02
H 2.41 0.01 2.63
N 0.86 -0.82 -2.51
H -2.64 -0.78 -1.60
O -0.49 0.99 -2.27
Si 0.62 1.02 1.25
H 0.91 -0.89 2.82
C -0.70 -0.76 -0.63
C 0.08 2.27 2.52
H -1.53 -0.14 1.25
C -0.93 0.30 0.45
H 1.13 -0.48 -3.42
H -0.46 3.10 2.05

Rotational constants (GHz): 1.268, 0.473, 0.435

**O/N=C/c1ccc(/C=C/[C@@]23CNC[C@@H]2C[C@@H](S)C3)cc1C(F)F, C17H20F2N2OS**

43
O/N=C/c1ccc(/C=C/[C@@]23CNC[C@@H]2C[C@@H](S)C3)cc1C(F)F C17H20F2N2OS
F -3.36 3.71 2.31
C 0.13 -2.41 -3.53
H 2.23 2.36 0.61
H 0.12 -1.42 -4.00
C 0.74 0.28 -0.10
H -2.26 -3.83 -1.98
C 0.32 1.40 0.75
H 0.70 -3.07 0.82
C -2.69 2.58 2.68
H -0.66 -4.54 -2.30
C 0.44 -3.30 -0.22
C -1.19 -3.73 -1.77
F -2.69 2.57 4.04
C -0.37 3.58 2.42
H 1.64 -3.80 -2.88
H -0.89 -1.01 0.25
C 1.24 2.42 1.03
H -1.41 -1.62 -2.20
H 1.69 0.41 -0.60
H 3.82 -2.81 -3.89
C 1.77 -1.88 -1.89
C -0.71 4.71 3.30
H 0.40 7.16 4.53
C 1.57 -2.74 -3.13
H 1.63 4.25 2.06
O -0.35 6.57 4.41
C -0.62 -2.37 -2.20
H -1.70 0.75 1.10
N -0.94 -3.75 -0.33
S 2.70 -2.40 -4.50
H -3.27 1.72 2.34
H 2.65 -2.17 -1.31
H -0.29 -3.12 -4.24
H -1.08 -4.66 0.07
H 1.91 -0.85 -2.22
C 0.05 -0.86 -0.28
C -1.30 2.57 2.13
N 0.18 5.59 3.56
H 1.16 -4.03 -0.61
C 0.90 3.48 1.85
H -1.70 4.79 3.73
C -0.95 1.51 1.31
C 0.46 -2.04 -1.11

Rotational constants (GHz): 0.490, 0.083, 0.075